## Conformers of CN(C[P@](CC(N)=O)c1nnns1)c1nccnn1, calculated (gas phase, atoms numbered as in the SMILES, hydrogens last, machine-learned potential, ±0.1 kcal/mol)

conformer: shape, ΔE (kcal/mol)
- 1: C1-N2-C3-P4 99°; N2-C3-P4-C5 -131°; C3-P4-C5-C6 -35°; P4-C5-C6-N7 -96°; C5-C6-N7-H27 15°; hydrogen bond N7-H···N10 2.18 Å, 0.00
- 2: C1-N2-C3-P4 -82°; N2-C3-P4-C5 -88°; C3-P4-C5-C6 -66°; P4-C5-C6-N7 85°; C5-C6-N7-H27 178°; hydrogen bond N7-H···N19 1.99 Å, 1.82
- 3: C1-N2-C3-P4 79°; N2-C3-P4-C5 171°; C3-P4-C5-C6 -26°; P4-C5-C6-N7 -92°; C5-C6-N7-H27 173°; hydrogen bond N7-H···N10 2.15 Å, 3.80
- 4: C1-N2-C3-P4 -128°; N2-C3-P4-C5 164°; C3-P4-C5-C6 -35°; P4-C5-C6-N7 -95°; C5-C6-N7-H27 14°; hydrogen bond N7-H···N10 2.20 Å, 4.92
- 5: C1-N2-C3-P4 77°; N2-C3-P4-C5 167°; C3-P4-C5-C6 167°; P4-C5-C6-N7 83°; C5-C6-N7-H27 -176°; hydrogen bond N7-H···N10 2.15 Å, 5.14